# Computed enthalpies of isomers (isolated molecules, 298.15 K, machine-learned potential, ±0.8 kcal/mol)

## C16H25N3O2S

isomer	enthalpy above the lowest of these (kcal/mol)
CN[C@]1(O)CCSCC[C@@H]1CO[C@H]1CCCc2cncnc21	0.0
CN[C@]12C[C@H](S[C@H](C(C)=O)c3ccn[nH]3)C[C@H]1C[C@@H](C)CO2	6.5
CS(=O)(=O)c1cccc(CN[C@H]2CNC[C@H]3NCCC[C@H]32)c1	6.6
N#CN1CN[C@H]2O[C@H](CCC[C@@H]3OC[C@H]4CCS[C@H]43)C[C@H]2C1	16.9

## C10H18N2O4

isomer	enthalpy above the lowest of these (kcal/mol)
CCOCO[C@H]1C[C@H](N)[C@@]1(/C=N\O)C(C)=O	0.0
C[C@H](/C=N/O)O[C@@H]1CC[C@H](NO)C[C@@H]1C=O	9.5